Computed enthalpies of homolysis of CCc1csc(CO)n1 (gas phase, 298.15 K, from a machine-learned potential, ±0.5 kcal/mol):

bond	radicals formed	enthalpy of homolysis (kcal/mol)
C-H	CCc1[c]sc(CO)n1 + [H]	118.5
C-C	[CH2]C + OCc1n[c]cs1	106.6
O-H	CCc1csc(C[O])n1 + [H]	106.1
C-H	[CH2]Cc1csc(CO)n1 + [H]	102.1
C-C	CCc1cs[c]n1 + [CH2]O	100.3
C-H	C[CH]c1csc(CO)n1 + [H]	87.7
C-O	[CH2]c1nc(CC)cs1 + [OH]	80.8
C-H	CCc1csc([CH]O)n1 + [H]	79.2
C-C	[CH3] + [CH2]c1csc(CO)n1	78.3